# Bond lengths and angles (computed, isolated molecules, atoms numbered as in the SMILES, hydrogens last)

## N#C[C@@H]1C=CCC[C@H]1OC(F)(F)F

bond,length (Å)
N1#C2,1.156
C2-C3,1.467
C3-C4,1.512
C4=C5,1.333
C5-C6,1.499
C6-C7,1.525
C7-C8,1.514
C8-O9,1.440
O9-C10,1.340
C10-F11,1.334
C10-F12,1.342
C10-F13,1.318
C8-C3,1.526
C3-H14,1.094
C4-H15,1.081
C5-H16,1.082
C6-H17,1.090
C6-H18,1.094
C7-H19,1.088
C7-H20,1.092
C8-H21,1.091

angle,value (degrees)
N1-C2-C3,178.7
C2-C3-C4,110.4
C2-C3-C8,110.7
C4-C3-C8,111.1
C3-C4-C5,122.8
C4-C5-C6,123.6
C5-C6-C7,111.6
C6-C7-C8,110.0
C7-C8-O9,110.4
C7-C8-C3,110.3
O9-C8-C3,106.4
C8-O9-C10,115.7
O9-C10-F11,112.6
O9-C10-F12,112.3

## Cc1ncc(O)nc1[C@@H](SCC#N)C(F)(F)F

bond,length (Å)
C1-C2,1.500
C2:N3,1.345
N3:C4,1.321
C4:C5,1.400
C5-O6,1.344
C5:N7,1.315
N7:C8,1.340
C8-C9,1.506
C9-S10,1.812
S10-C11,1.817
C11-C12,1.458
C12#N13,1.157
C9-C14,1.522
C14-F15,1.339
C14-F16,1.341
C14-F17,1.326
C8:C2,1.392
C1-H18,1.091
C1-H19,1.090
C1-H20,1.085
C4-H21,1.081
O6-H22,0.964
C9-H23,1.089
C11-H24,1.088
C11-H25,1.087

angle,value (degrees)
C1-C2-N3,117.3
C1-C2-C8,123.2
N3-C2-C8,119.5
C2-N3-C4,118.4
N3-C4-C5,120.9
C4-C5-O6,119.1
C4-C5-N7,121.9
O6-C5-N7,119.0
C5-N7-C8,116.9
N7-C8-C9,115.8
N7-C8-C2,122.3
C9-C8-C2,121.9
C8-C9-S10,108.7
C8-C9-C14,111.6

## N#CCBCC(F)F

bond,length (Å)
N1#C2,1.157
C2-C3,1.457
C3-B4,1.576
B4-C5,1.561
C5-C6,1.501
C6-F7,1.362
C6-F8,1.362
C3-H9,1.094
C3-H10,1.093
B4-H11,1.187
C5-H12,1.095
C5-H13,1.095
C6-H14,1.088

angle,value (degrees)
N1-C2-C3,177.1
C2-C3-B4,115.4
C3-B4-C5,120.9
B4-C5-C6,115.3
C5-C6-F7,109.9
C5-C6-F8,109.9
F7-C6-F8,106.9

## CO/C=C/C=N\CC#N

bond,length (Å)
C1-O2,1.423
O2-C3,1.334
C3=C4,1.346
C4-C5,1.451
C5=N6,1.281
N6-C7,1.461
C7-C8,1.470
C8#N9,1.156
C1-H10,1.083
C1-H11,1.090
C1-H12,1.090
C3-H13,1.082
C4-H14,1.078
C5-H15,1.088
C7-H16,1.087
C7-H17,1.094

angle,value (degrees)
C1-O2-C3,116.1
O2-C3-C4,127.7
C3-C4-C5,118.3
C4-C5-N6,129.0
C5-N6-C7,117.4
N6-C7-C8,113.3
C7-C8-N9,178.4

## CO/C=C\C=N/CC#N

bond,length (Å)
C1-O2,1.423
O2-C3,1.343
C3=C4,1.344
C4-C5,1.452
C5=N6,1.282
N6-C7,1.462
C7-C8,1.469
C8#N9,1.156
C1-H10,1.084
C1-H11,1.090
C1-H12,1.090
C3-H13,1.085
C4-H14,1.079
C5-H15,1.085
C7-H16,1.087
C7-H17,1.093

angle,value (degrees)
C1-O2-C3,114.4
O2-C3-C4,122.8
C3-C4-C5,122.3
C4-C5-N6,128.2
C5-N6-C7,117.4
N6-C7-C8,112.6
C7-C8-N9,178.9

## CO/C=C\C=N\CC#N

bond,length (Å)
C1-O2,1.422
O2-C3,1.349
C3=C4,1.341
C4-C5,1.447
C5=N6,1.278
N6-C7,1.452
C7-C8,1.468
C8#N9,1.155
C1-H10,1.084
C1-H11,1.090
C1-H12,1.090
C3-H13,1.084
C4-H14,1.079
C5-H15,1.093
C7-H16,1.096
C7-H17,1.090

angle,value (degrees)
C1-O2-C3,114.3
O2-C3-C4,122.5
C3-C4-C5,123.0
C4-C5-N6,120.9
C5-N6-C7,115.6
N6-C7-C8,110.5
C7-C8-N9,178.9